Conformers, computed (isolated molecules, atoms numbered as in the SMILES, hydrogens last, machine-learned potential, ±0.1 kcal/mol):

**CC(C)(C)[C@@H]1CCC[C@@H]2CCCCC[C@@]2(N)C1**

{"conformer": "1", "shape": "C1-C2-C5-C6 -66°; C14-C15-N16-H45 49°", "relative_energy_kcal_per_mol": 0.00}
{"conformer": "2", "shape": "C1-C2-C5-C6 54°; C14-C15-N16-H45 -52°", "relative_energy_kcal_per_mol": 2.12}
{"conformer": "3", "shape": "C1-C2-C5-C6 -66°; C14-C15-N16-H45 -71°", "relative_energy_kcal_per_mol": 2.42}
{"conformer": "4", "shape": "C1-C2-C5-C6 176°; C14-C15-N16-H45 50°", "relative_energy_kcal_per_mol": 2.79}
{"conformer": "5", "shape": "C1-C2-C5-C6 62°; C14-C15-N16-H45 172°", "relative_energy_kcal_per_mol": 4.59}

**CC(C)(C)[C@@H]1CCC[C@H]2CCCCC[C@@]2(N)C1**

{"conformer": "1", "shape": "C1-C2-C5-C6 74°; C14-C15-N16-H45 59°", "relative_energy_kcal_per_mol": 0.00}
{"conformer": "2", "shape": "C1-C2-C5-C6 74°; C14-C15-N16-H45 171°", "relative_energy_kcal_per_mol": 0.56}
{"conformer": "3", "shape": "C1-C2-C5-C6 -47°; C14-C15-N16-H45 -57°", "relative_energy_kcal_per_mol": 0.87}
{"conformer": "4", "shape": "C1-C2-C5-C6 74°; C14-C15-N16-H45 -78°", "relative_energy_kcal_per_mol": 1.11}
{"conformer": "5", "shape": "C1-C2-C5-C6 -66°; C14-C15-N16-H45 175°", "relative_energy_kcal_per_mol": 1.63}

**CC(C)(C)[C@@H]1CCC[C@@H]2CCS[C@@H]2C1**

{"conformer": "1", "shape": "C1-C2-C5-C6 -45°", "relative_energy_kcal_per_mol": 0.00}
{"conformer": "2", "shape": "C1-C2-C5-C6 -67°", "relative_energy_kcal_per_mol": 3.76}
{"conformer": "3", "shape": "C1-C2-C5-C6 67°", "relative_energy_kcal_per_mol": 4.13}

**CC(C)(C)[C@@H]1CCC[C@H]2CCS[C@@H]2C1**

{"conformer": "1", "shape": "C1-C2-C5-C6 53°", "relative_energy_kcal_per_mol": 0.00}
{"conformer": "2", "shape": "C1-C2-C5-C6 -47°", "relative_energy_kcal_per_mol": 0.79}

**CC(C)(C)[C@@H]1CCC[C@H]2CCS[C@H]2C1**

{"conformer": "1", "shape": "C1-C2-C5-C6 -173°", "relative_energy_kcal_per_mol": 0.00}
{"conformer": "2", "shape": "C1-C2-C5-C6 55°", "relative_energy_kcal_per_mol": 2.09}
{"conformer": "3", "shape": "C1-C2-C5-C6 -165°", "relative_energy_kcal_per_mol": 2.48}
{"conformer": "4", "shape": "C1-C2-C5-C6 54°", "relative_energy_kcal_per_mol": 5.73}

**CC(C)(C)[C@@H]1CCC[C@@H]2NCN[C@@H]21**

{"conformer": "1", "shape": "C1-C2-C5-C6 170°; C2 on C5 equatorial; N10 on C9 equatorial; N12 on C13 axial", "relative_energy_kcal_per_mol": 0.00}
{"conformer": "2", "shape": "C1-C2-C5-C6 167°", "relative_energy_kcal_per_mol": 2.20}
{"conformer": "3", "shape": "C1-C2-C5-C6 -165°", "relative_energy_kcal_per_mol": 3.98}
{"conformer": "4", "shape": "C1-C2-C5-C6 -165°", "relative_energy_kcal_per_mol": 4.14}